**Conformers (calculated, gas phase, atoms numbered as in the SMILES, hydrogens last, from a machine-learned potential, ±0.004 eV)**

O=C(N[C@H]1CCO[C@H](F)C1)c1cccc(B(O)O)c1

conformer: shape | energy above the lowest (eV)
1: O1-C2-N3-C4 -2°; C2-N3-C4-C5 160°; O1-C2-C11-C12 18°; C14-C15-B16-O17 179°; C15-B16-O17-H32 179°; N3 on C4 equatorial; F9 on C8 axial | 0.000
2: O1-C2-N3-C4 -1°; C2-N3-C4-C5 156°; O1-C2-C11-C12 -21°; C14-C15-B16-O17 -1°; C15-B16-O17-H32 -180°; N3 on C4 equatorial; F9 on C8 axial | 0.007
3: O1-C2-N3-C4 1°; C2-N3-C4-C5 -63°; O1-C2-C11-C12 -20°; C14-C15-B16-O17 0°; C15-B16-O17-H32 -180°; N3 on C4 equatorial; F9 on C8 axial | 0.028
4: O1-C2-N3-C4 -2°; C2-N3-C4-C5 78°; O1-C2-C11-C12 -155°; C14-C15-B16-O17 -27°; C15-B16-O17-H32 -5°; N3 on C4 equatorial; F9 on C8 axial | 0.045
5: O1-C2-N3-C4 150°; C2-N3-C4-C5 173°; O1-C2-C11-C12 -41°; C14-C15-B16-O17 -180°; C15-B16-O17-H32 180°; N3 on C4 equatorial; F9 on C8 axial | 0.175

O=C(N[C@H]1CCO[C@@H](F)C1)c1cccc(B(O)O)c1

1: O1-C2-N3-C4 -2°; C2-N3-C4-C5 131°; O1-C2-C11-C12 -21°; C14-C15-B16-O17 3°; C15-B16-O17-H32 1°; N3 on C4 equatorial; F9 on C8 equatorial | 0.000
2: O1-C2-N3-C4 -5°; C2-N3-C4-C5 159°; O1-C2-C11-C12 21°; C14-C15-B16-O17 180°; C15-B16-O17-H32 180°; N3 on C4 equatorial; F9 on C8 equatorial | 0.062
3: O1-C2-N3-C4 -2°; C2-N3-C4-C5 151°; O1-C2-C11-C12 -22°; C14-C15-B16-O17 1°; C15-B16-O17-H32 -179°; N3 on C4 equatorial; F9 on C8 equatorial | 0.072
4: O1-C2-N3-C4 4°; C2-N3-C4-C5 76°; O1-C2-C11-C12 158°; C14-C15-B16-O17 153°; C15-B16-O17-H32 -4°; N3 on C4 equatorial; F9 on C8 equatorial | 0.112
5: O1-C2-N3-C4 -5°; C2-N3-C4-C5 158°; O1-C2-C11-C12 21°; C14-C15-B16-O17 149°; C15-B16-O17-H32 -7°; N3 on C4 equatorial; F9 on C8 equatorial | 0.143

N#C[C@](N)(CO)C[SiH3]

1: C2-C3-N4-H9 76°; C2-C3-C5-O6 175°; C3-C5-O6-H13 -49°; C2-C3-C7-Si8 169°; hydrogen bond O6-H···N4 2.21 Å | 0.000
2: C2-C3-N4-H9 74°; C2-C3-C5-O6 179°; C3-C5-O6-H13 -48°; C2-C3-C7-Si8 -59°; hydrogen bond O6-H···N4 2.28 Å | 0.010
3: C2-C3-N4-H9 71°; C2-C3-C5-O6 -55°; C3-C5-O6-H13 70°; C2-C3-C7-Si8 65° | 0.025
4: C2-C3-N4-H9 55°; C2-C3-C5-O6 62°; C3-C5-O6-H13 -75°; C2-C3-C7-Si8 56° | 0.026
5: C2-C3-N4-H9 -69°; C2-C3-C5-O6 62°; C3-C5-O6-H13 -74°; C2-C3-C7-Si8 -72° | 0.039

Cc1ccc(CC(=O)O[C@H](C)CS(C)(=O)=O)cc1

1: C4-C5-C6-C7 -125°; C5-C6-C7-O8 -122°; C6-C7-O9-C10 -177°; C7-O9-C10-C11 -84°; O9-C10-C12-S13 -65° | 0.000
2: C4-C5-C6-C7 -94°; C5-C6-C7-O8 -122°; C6-C7-O9-C10 180°; C7-O9-C10-C11 -87°; O9-C10-C12-S13 -87° | 0.033
3: C4-C5-C6-C7 80°; C5-C6-C7-O8 -89°; C6-C7-O9-C10 -174°; C7-O9-C10-C11 -161°; O9-C10-C12-S13 -152° | 0.045
4: C4-C5-C6-C7 -94°; C5-C6-C7-O8 -90°; C6-C7-O9-C10 -172°; C7-O9-C10-C11 -161°; O9-C10-C12-S13 -151° | 0.045
5: C4-C5-C6-C7 79°; C5-C6-C7-O8 176°; C6-C7-O9-C10 -171°; C7-O9-C10-C11 -136°; O9-C10-C12-S13 -62° | 0.073

NC[C@H]1CCC[C@H]1C(=O)c1cncnn1

1: H16-N1-C2-C3 173°; N1-C2-C3-C4 172°; C6-C7-C8-O9 23°; C7-C8-C10-C11 -174° | 0.000
2: H16-N1-C2-C3 170°; N1-C2-C3-C4 172°; C6-C7-C8-O9 11°; C7-C8-C10-C11 -172° | 0.011
3: H16-N1-C2-C3 -170°; N1-C2-C3-C4 -55°; C6-C7-C8-O9 24°; C7-C8-C10-C11 -174° | 0.033
4: H16-N1-C2-C3 -174°; N1-C2-C3-C4 168°; C6-C7-C8-O9 27°; C7-C8-C10-C11 -176°; hydrogen bond N1-H···N15 2.25 Å | 0.065
5: H16-N1-C2-C3 56°; N1-C2-C3-C4 66°; C6-C7-C8-O9 12°; C7-C8-C10-C11 -172° | 0.126

NC[C@H]1CCC[C@@H]1C(=O)c1cncnn1

1: H16-N1-C2-C3 180°; N1-C2-C3-C4 -173°; C6-C7-C8-O9 -91°; C7-C8-C10-C11 174° | 0.000
2: H16-N1-C2-C3 -164°; N1-C2-C3-C4 179°; C6-C7-C8-O9 -46°; C7-C8-C10-C11 176° | 0.039
3: H16-N1-C2-C3 -165°; N1-C2-C3-C4 -176°; C6-C7-C8-O9 -52°; C7-C8-C10-C11 -180° | 0.039
4: H16-N1-C2-C3 52°; N1-C2-C3-C4 -65°; C6-C7-C8-O9 -32°; C7-C8-C10-C11 177° | 0.070
5: H16-N1-C2-C3 78°; N1-C2-C3-C4 -59°; C6-C7-C8-O9 -111°; C7-C8-C10-C11 -178° | 0.073